Geometry and vibrations, calculated (gas phase, Å, at the energy minimum):

**C(=C/c1ccco1)/C=N\c1cccs1, C11H9NOS**

Harmonic vibrations (cm^-1): 25, 40, 52, 97, 110, 202, 221, 255, 273, 397, 451, 496, 548, 563, 600, 604, 660, 681, 698, 749, 753, 755, 776, 800, 833, 838, 867, 886, 900, 909, 943, 963, 1002, 1034, 1059, 1089, 1097, 1108, 1170, 1185, 1234, 1244, 1259, 1319, 1379, 1398, 1430, 1434, 1467, 1520, 1551, 1586, 1633, 1667, 3170, 3181, 3192, 3212, 3226, 3255, 3258, 3270, 3293
Zero-point energy: 453.8 kJ/mol
Entropy at 298.15 K (vibrations below 60 cm^-1 counted as 60): 460.7 J/(mol K)
Rotational constants (GHz): 2.386, 0.231, 0.219

23
C(=C/c1ccco1)/C=N\c1cccs1
C 0.4437 0.2708 0.3613
C 1.4369 0.4490 -0.5370
C 1.3760 0.8914 -1.9045
C 2.3884 1.1282 -2.7917
C 1.7764 1.5505 -4.0080
C 0.4404 1.5362 -3.7758
O 0.1752 1.1384 -2.5050
C -0.9589 0.6037 0.1663
N -1.9365 0.3077 0.9512
C -1.7449 -0.5468 2.0313
C -1.1275 -1.7720 2.1095
C -1.2713 -2.3731 3.3883
C -1.9899 -1.6005 4.2555
S -2.5294 -0.1512 3.5184
H 0.7158 -0.1096 1.3366
H 2.4464 0.2239 -0.2163
H 3.4388 1.0161 -2.5883
H 2.2593 1.8242 -4.9284
H -0.4163 1.7667 -4.3812
H -1.2154 1.2117 -0.6918
H -0.6268 -2.2291 1.2698
H -0.8576 -3.3338 3.6526
H -2.2228 -1.8021 5.2870

**C(/C=C/c1cccs1)=N/[C@H]1CO1, C9H9NOS**

Harmonic vibrations (cm^-1): 34, 43, 61, 97, 141, 185, 261, 292, 325, 364, 467, 496, 559, 593, 636, 682, 714, 741, 766, 799, 829, 853, 869, 875, 918, 958, 973, 996, 1065, 1078, 1100, 1114, 1146, 1156, 1174, 1233, 1252, 1288, 1300, 1328, 1384, 1404, 1441, 1468, 1527, 1556, 1660, 1688, 3094, 3115, 3143, 3146, 3210, 3214, 3216, 3229, 3254
Zero-point energy: 421.7 kJ/mol
Entropy at 298.15 K (vibrations below 60 cm^-1 counted as 60): 444.7 J/(mol K)
Rotational constants (GHz): 2.275, 0.356, 0.314

21
C(/C=C/c1cccs1)=N/[C@H]1CO1
C -1.4491 -0.3482 -1.5587
C -0.5614 -0.0882 -0.4339
C -0.2686 1.1848 -0.1072
C 0.5760 1.6119 0.9843
C 0.8684 2.9111 1.3277
C 1.7262 3.0107 2.4513
C 2.0731 1.7844 2.9445
S 1.3641 0.5094 2.0506
N -1.8871 -1.4562 -2.0230
C -1.5093 -2.7043 -1.4759
C -0.4781 -3.5133 -2.1121
O -0.2444 -2.9027 -0.8313
H -1.8120 0.5447 -2.0668
H -0.1564 -0.9196 0.1236
H -0.6914 1.9892 -0.7014
H 0.4741 3.7572 0.7847
H 2.0692 3.9414 2.8747
H 2.7086 1.5630 3.7850
H -2.3361 -3.2097 -0.9899
H -0.5473 -4.5930 -2.0990
H 0.0815 -3.0728 -2.9273

**C(=C/c1cccs1)/C=N\[C@H]1CO1, C9H9NOS**

Harmonic vibrations (cm^-1): 30, 43, 55, 122, 132, 228, 232, 283, 343, 425, 475, 524, 567, 602, 610, 715, 725, 756, 777, 783, 814, 852, 858, 873, 922, 969, 980, 996, 1064, 1074, 1095, 1108, 1120, 1146, 1153, 1172, 1239, 1284, 1290, 1386, 1394, 1415, 1449, 1476, 1527, 1563, 1638, 1688, 3114, 3127, 3147, 3160, 3213, 3216, 3224, 3230, 3256
Zero-point energy: 422.6 kJ/mol
Entropy at 298.15 K (vibrations below 60 cm^-1 counted as 60): 440.9 J/(mol K)
Rotational constants (GHz): 2.575, 0.341, 0.320

21
C(=C/c1cccs1)/C=N\[C@H]1CO1
C 0.6954 1.0434 0.1031
C 0.6906 0.5964 1.3750
C 0.3986 -0.7576 1.8222
C -0.4525 -1.7030 1.2982
C -0.4817 -2.9035 2.0522
C 0.3390 -2.8545 3.1444
S 1.1434 -1.3523 3.2606
C 0.5735 0.1665 -1.0593
N 0.3773 0.4767 -2.2849
C 0.1289 1.8104 -2.6866
C -1.2339 2.2726 -2.9159
O -0.4689 2.7693 -1.8054
H 0.8552 2.0962 -0.0699
H 0.9121 1.3114 2.1585
H -1.0660 -1.5223 0.4291
H -1.0901 -3.7586 1.8034
H 0.5114 -3.6206 3.8809
H 0.7313 -0.8913 -0.8672
H 0.9234 2.2111 -3.3057
H -2.0465 1.6126 -2.6404
H -1.4407 2.9972 -3.6922

**C(=C\c1cccs1)/C=N/c1ccccc1, C13H11NS**

Harmonic vibrations (cm^-1): 33, 39, 46, 84, 111, 178, 205, 235, 268, 336, 366, 418, 460, 477, 512, 537, 586, 618, 625, 653, 706, 707, 713, 766, 778, 829, 848, 851, 870, 875, 918, 923, 974, 983, 1001, 1005, 1017, 1045, 1065, 1098, 1099, 1169, 1173, 1188, 1228, 1235, 1257, 1289, 1312, 1324, 1350, 1370, 1405, 1468, 1484, 1524, 1557, 1626, 1641, 1658, 1676, 3028, 3146, 3174, 3179, 3186, 3194, 3203, 3210, 3210, 3229, 3255
Zero-point energy: 531.2 kJ/mol
Entropy at 298.15 K (vibrations below 60 cm^-1 counted as 60): 479.0 J/(mol K)
Rotational constants (GHz): 2.526, 0.158, 0.151

26
C(=C\c1cccs1)/C=N/c1ccccc1
C -1.0356 -0.4690 -0.3823
C -1.7776 0.4347 -1.0499
C -3.1039 0.2297 -1.5843
C -3.8511 1.1506 -2.2804
C -5.1197 0.6560 -2.6749
C -5.3182 -0.6343 -2.2714
S -3.9711 -1.2518 -1.4148
C 0.2804 -0.1381 0.1164
N 0.9878 -0.9952 0.7526
C 2.2359 -0.5784 1.2551
C 2.4240 0.6618 1.8704
C 3.6728 1.0084 2.3739
C 4.7420 0.1261 2.2682
C 4.5522 -1.1157 1.6673
C 3.3044 -1.4735 1.1765
H -1.3936 -1.4731 -0.1883
H -1.3655 1.4252 -1.2154
H -3.4909 2.1457 -2.4951
H -5.8492 1.2254 -3.2285
H -6.1836 -1.2545 -2.4310
H 0.6459 0.8745 -0.0859
H 1.5852 1.3351 1.9842
H 3.8058 1.9651 2.8592
H 5.7102 0.3965 2.6642
H 5.3761 -1.8112 1.5915
H 3.1373 -2.4399 0.7227

**C(/C=C/c1ccncc1)=N/Oc1ccccc1, C14H12N2O**

Harmonic vibrations (cm^-1): 11, 14, 39, 59, 105, 129, 135, 192, 237, 266, 301, 382, 407, 416, 437, 475, 510, 569, 571, 610, 621, 676, 701, 711, 747, 764, 813, 839, 856, 870, 884, 894, 911, 918, 960, 978, 981, 998, 1003, 1005, 1008, 1018, 1045, 1090, 1099, 1108, 1156, 1170, 1182, 1225, 1243, 1254, 1265, 1295, 1330, 1332, 1348, 1350, 1374, 1444, 1492, 1527, 1530, 1598, 1631, 1642, 1648, 1659, 1681, 3146, 3174, 3177, 3177, 3185, 3192, 3193, 3204, 3204, 3212, 3222, 3247
Zero-point energy: 598.6 kJ/mol
Entropy at 298.15 K (vibrations below 60 cm^-1 counted as 60): 506.2 J/(mol K)
Rotational constants (GHz): 1.561, 0.148, 0.136

29
C(/C=C/c1ccncc1)=N/Oc1ccccc1
C -0.3609 -0.2525 -1.7707
C -0.6299 -0.9839 -0.5506
C -1.3393 -2.1255 -0.5759
C -1.6759 -2.9498 0.5838
C -1.3621 -2.5947 1.8985
C -1.7163 -3.4473 2.9319
N -2.3529 -4.6117 2.7594
C -2.6541 -4.9452 1.5039
C -2.3438 -4.1600 0.4001
N 0.2838 0.8520 -1.8976
O 0.7357 1.3060 -0.6594
C 1.4063 2.5080 -0.7411
C 1.5738 3.2330 -1.9126
C 2.2676 4.4390 -1.8547
C 2.7830 4.9142 -0.6560
C 2.6027 4.1706 0.5067
C 1.9152 2.9664 0.4693
H -0.7293 -0.6438 -2.7110
H -0.2399 -0.5799 0.3711
H -1.7004 -2.4904 -1.5322
H -0.8553 -1.6681 2.1249
H -1.4783 -3.1851 3.9544
H -3.1713 -5.8867 1.3726
H -2.6176 -4.4900 -0.5929
H 1.1736 2.8624 -2.8409
H 2.4018 5.0088 -2.7634
H 3.3188 5.8516 -0.6263
H 2.9983 4.5271 1.4471
H 1.7667 2.3758 1.3617